# Calculated effects of one substituent (isolated molecules, 298.15 K, from a machine-learned potential, ±3 kJ/mol)

## Bond dissociation enthalpy

substituent	molecule	product	bond dissociation enthalpy (kJ/mol)
cyclopropyl	CCCCC1CC1	CCC[CH]C1CC1 + [H]	406.5
2-furyl	CCCCc1ccco1	CCC[CH]c1ccco1 + [H]	355.4
2-hydroxyethyl	CCCCCCO	CCC[CH]CCO + [H]	413.4
carboxy	CCCCC(=O)O	CCC[CH]C(=O)O + [H]	393.2
2-thienyl	CCCCc1cccs1	CCC[CH]c1cccs1 + [H]	356.0
mercapto	CCCCS	CCC[CH]S + [H]	392.4
vinyl	C=CCCCC	C=C[CH]CCC + [H]	356.9
H	CCCC (butane)	[CH2]CCC + [H]	423.9
phosphonooxy	CCCCOP(=O)(O)O	CCC[CH]OP(=O)(O)O + [H]	412.4
dimethylamino	CCCCN(C)C	CCC[CH]N(C)C + [H]	385.1
2-oxopropyl	CCCCCC(C)=O	CCC[CH]CC(C)=O + [H]	415.1
methylthio	CCCCSC	CCC[CH]SC + [H]	387.3
methylsulfinyl	CCCCS(C)=O	CCC[CH]S(C)=O + [H]	410.7
tert-butyl	CCCCC(C)(C)C	CCC[CH]C(C)(C)C + [H]	415.5

substituent	molecule	product	bond dissociation enthalpy (kJ/mol)
hydroxymethyl	CS(=O)(=O)c1cccc(C(=O)OCCO)c1	CS(=O)(=O)c1[c]c(C(=O)OCCO)ccc1 + [H]	482.7
methylthio	CSCOC(=O)c1cccc(S(C)(=O)=O)c1	CSCOC(=O)c1[c]c(S(C)(=O)=O)ccc1 + [H]	482.0
isopropyl	CC(C)COC(=O)c1cccc(S(C)(=O)=O)c1	CC(C)COC(=O)c1[c]c(S(C)(=O)=O)ccc1 + [H]	482.1
cyano	CS(=O)(=O)c1cccc(C(=O)OCC#N)c1	CS(=O)(=O)c1[c]c(C(=O)OCC#N)ccc1 + [H]	482.6
methoxy	COCOC(=O)c1cccc(S(C)(=O)=O)c1	COCOC(=O)c1[c]c(S(C)(=O)=O)ccc1 + [H]	482.4
bromo	CS(=O)(=O)c1cccc(C(=O)OCBr)c1	CS(=O)(=O)c1[c]c(C(=O)OCBr)ccc1 + [H]	482.7
aminomethyl	CS(=O)(=O)c1cccc(C(=O)OCCN)c1	CS(=O)(=O)c1[c]c(C(=O)OCCN)ccc1 + [H]	481.7
ethynyl	C#CCOC(=O)c1cccc(S(C)(=O)=O)c1	C#CCOC(=O)c1[c]c(S(C)(=O)=O)ccc1 + [H]	482.9
methyl	CCOC(=O)c1cccc(S(C)(=O)=O)c1	CCOC(=O)c1[c]c(S(C)(=O)=O)ccc1 + [H]	483.1
vinyl	C=CCOC(=O)c1cccc(S(C)(=O)=O)c1	C=CCOC(=O)c1[c]c(S(C)(=O)=O)ccc1 + [H]	481.6
carbamoyl	CS(=O)(=O)c1cccc(C(=O)OCC(N)=O)c1	CS(=O)(=O)c1[c]c(C(=O)OCC(N)=O)ccc1 + [H]	479.7
ethyl	CCCOC(=O)c1cccc(S(C)(=O)=O)c1	CCCOC(=O)c1[c]c(S(C)(=O)=O)ccc1 + [H]	481.9
methylsulfonyl	CS(=O)(=O)COC(=O)c1cccc(S(C)(=O)=O)c1	CS(=O)(=O)COC(=O)c1[c]c(S(C)(=O)=O)ccc1 + [H]	482.9
fluoro	CS(=O)(=O)c1cccc(C(=O)OCF)c1	CS(=O)(=O)c1[c]c(C(=O)OCF)ccc1 + [H]	482.7
dimethylamino	CN(C)COC(=O)c1cccc(S(C)(=O)=O)c1	CN(C)COC(=O)c1[c]c(S(C)(=O)=O)ccc1 + [H]	482.3
acetyl	CC(=O)COC(=O)c1cccc(S(C)(=O)=O)c1	CC(=O)COC(=O)c1[c]c(S(C)(=O)=O)ccc1 + [H]	482.6
nitro	CS(=O)(=O)c1cccc(C(=O)OC[N+](=O)[O-])c1	CS(=O)(=O)c1[c]c(C(=O)OC[N+](=O)[O-])ccc1 + [H]	482.8
chloro	CS(=O)(=O)c1cccc(C(=O)OCCl)c1	CS(=O)(=O)c1[c]c(C(=O)OCCl)ccc1 + [H]	482.6
carboxy	CS(=O)(=O)c1cccc(C(=O)OCC(=O)O)c1	CS(=O)(=O)c1[c]c(C(=O)OCC(=O)O)ccc1 + [H]	482.7
cyclopropyl	CS(=O)(=O)c1cccc(C(=O)OCC2CC2)c1	CS(=O)(=O)c1[c]c(C(=O)OCC2CC2)ccc1 + [H]	482.0
H	COC(=O)c1cccc(S(C)(=O)=O)c1	COC(=O)c1[c]c(S(C)(=O)=O)ccc1 + [H]	482.4
hydroxy	CS(=O)(=O)c1cccc(C(=O)OCO)c1	CS(=O)(=O)c1[c]c(C(=O)OCO)ccc1 + [H]	482.9
tert-butyl	CC(C)(C)COC(=O)c1cccc(S(C)(=O)=O)c1	CC(C)(C)COC(=O)c1[c]c(S(C)(=O)=O)ccc1 + [H]	481.8
formyl	CS(=O)(=O)c1cccc(C(=O)OCC=O)c1	CS(=O)(=O)c1[c]c(C(=O)OCC=O)ccc1 + [H]	482.6
acetoxy	CC(=O)OCOC(=O)c1cccc(S(C)(=O)=O)c1	CC(=O)OCOC(=O)c1[c]c(S(C)(=O)=O)ccc1 + [H]	482.0
mercapto	CS(=O)(=O)c1cccc(C(=O)OCS)c1	CS(=O)(=O)c1[c]c(C(=O)OCS)ccc1 + [H]	482.6
acetamido	CC(=O)NCOC(=O)c1cccc(S(C)(=O)=O)c1	CC(=O)NCOC(=O)c1[c]c(S(C)(=O)=O)ccc1 + [H]	482.4
trifluoromethyl	CS(=O)(=O)c1cccc(C(=O)OCC(F)(F)F)c1	CS(=O)(=O)c1[c]c(C(=O)OCC(F)(F)F)ccc1 + [H]	482.8
amino	CS(=O)(=O)c1cccc(C(=O)OCN)c1	CS(=O)(=O)c1[c]c(C(=O)OCN)ccc1 + [H]	482.4
methoxycarbonyl	COC(=O)COC(=O)c1cccc(S(C)(=O)=O)c1	COC(=O)COC(=O)c1[c]c(S(C)(=O)=O)ccc1 + [H]	481.0

## Loss of hydrogen from the alcohol

substituent	molecule	product	reaction enthalpy (kJ/mol)
carboxymethyl	CC(=O)OC(O)CCC(=O)O	CC(=O)OC(=O)CCC(=O)O + [H][H]	62.0
4-pyridyl	CC(=O)OC(O)Cc1ccncc1	CC(=O)OC(=O)Cc1ccncc1 + [H][H]	68.7
4-methylphenyl	CC(=O)OC(O)Cc1ccc(C)cc1	CC(=O)OC(=O)Cc1ccc(C)cc1 + [H][H]	65.3
acetoxy	CC(=O)OCC(O)OC(C)=O	CC(=O)OCC(=O)OC(C)=O + [H][H]	68.2
methyl	CCC(O)OC(C)=O	CCC(=O)OC(C)=O + [H][H]	66.5
H	CC(=O)OC(C)O	CC(=O)OC(C)=O + [H][H]	67.9